**Reaction energies, computed (gas phase, 298.15 K, machine-learned potential, ±2 kJ/mol)**

| reaction | type | ΔH (kJ/mol) | Gibbs energy of reaction (kJ/mol) |
| --- | --- | --- | --- |
| OCC=NCF + hydrogen, [H][H] ⇌ OCCNCF | hydrogenation of the C=N bond | -98 | -62 |
| OCC=NCF + methane, C ⇌ C=NCF + ethanol, CCO | exchange of groups with methane | 39 | 30 |
| OCCC=NCBr ⇌ C=CC=NCBr + water, O | loss of water | 35 | -13 |
| OCCC=NCBr + ammonia, N ⇌ NCN=CCCO + hydrogen bromide, Br | exchange of bromine for amino | 4 | 6 |
| OCCC=NCF + methane, C ⇌ CC=NCF + ethanol, CCO | exchange of groups with methane | 19 | 8 |
| OCCC=NCF + hydrogen, [H][H] ⇌ OCCCNCF | hydrogenation of the C=N bond | -88 | -52 |
| OCCC=NCS + methane, C ⇌ C=NCS + 1-propanol, CCCO | exchange of groups with methane | 48 | 37 |
| OCCC=NCS + chlorine, ClCl ⇌ OCC(Cl)C=NCS + hydrogen chloride, Cl | chlorination of a saturated carbon | -114 | -112 |